Effects of one substituent, calculated (gas phase, 298.15 K, ±0.5 kcal/mol):

**Bond dissociation enthalpy**

substituent	molecule	product	bond dissociation enthalpy (kcal/mol)
isopropyl	CC(C)C(N)C(=O)NCCl	CC(C)C(N)C([NH])=O + [CH2]Cl	97.1
acetoxy	CC(=O)OC(N)C(=O)NCCl	CC(=O)OC(N)C([NH])=O + [CH2]Cl	97.0
nitro	NC(C(=O)NCCl)[N+](=O)[O-]	[NH]C(=O)C(N)[N+](=O)[O-] + [CH2]Cl	96.6
mercapto	NC(S)C(=O)NCCl	[NH]C(=O)C(N)S + [CH2]Cl	97.4
trifluoromethyl	NC(C(=O)NCCl)C(F)(F)F	[NH]C(=O)C(N)C(F)(F)F + [CH2]Cl	96.8
vinyl	C=CC(N)C(=O)NCCl	C=CC(N)C([NH])=O + [CH2]Cl	97.8
ethynyl	C#CC(N)C(=O)NCCl	C#CC(N)C([NH])=O + [CH2]Cl	96.3
dimethylamino	CN(C)C(N)C(=O)NCCl	CN(C)C(N)C([NH])=O + [CH2]Cl	98.4
benzyl	NC(Cc1ccccc1)C(=O)NCCl	[NH]C(=O)C(N)Cc1ccccc1 + [CH2]Cl	98.6
methylsulfonyl	CS(=O)(=O)C(N)C(=O)NCCl	CS(=O)(=O)C(N)C([NH])=O + [CH2]Cl	97.4
hydroxy	NC(O)C(=O)NCCl	[NH]C(=O)C(N)O + [CH2]Cl	98.5
bromo	NC(Br)C(=O)NCCl	[NH]C(=O)C(N)Br + [CH2]Cl	94.7
cyclopropyl	NC(C(=O)NCCl)C1CC1	[NH]C(=O)C(N)C1CC1 + [CH2]Cl	97.6
acetyl	CC(=O)C(N)C(=O)NCCl	CC(=O)C(N)C([NH])=O + [CH2]Cl	97.9
carboxy	NC(C(=O)O)C(=O)NCCl	[NH]C(=O)C(N)C(=O)O + [CH2]Cl	97.2
allyl	C=CCC(N)C(=O)NCCl	C=CCC(N)C([NH])=O + [CH2]Cl	98.0
carbamoyl	NC(=O)C(N)C(=O)NCCl	[NH]C(=O)C(N)C(N)=O + [CH2]Cl	96.8
chloro	NC(Cl)C(=O)NCCl	[NH]C(=O)C(N)Cl + [CH2]Cl	95.1
ethyl	CCC(N)C(=O)NCCl	CCC(N)C([NH])=O + [CH2]Cl	96.9
cyano	N#CC(N)C(=O)NCCl	N#CC(N)C([NH])=O + [CH2]Cl	96.9

substituent	molecule	product	bond dissociation enthalpy (kcal/mol)
acetamido	COC(=O)c1c[nH]c2cc(NC(C)=O)ccc12	COC(=O)c1c[nH]c2[c]c(NC(C)=O)ccc12 + [H]	114.3
methylsulfonyl	COC(=O)c1c[nH]c2cc(S(C)(=O)=O)ccc12	COC(=O)c1c[nH]c2[c]c(S(C)(=O)=O)ccc12 + [H]	115.8
H	COC(=O)c1c[nH]c2ccccc12	COC(=O)c1c[nH]c2[c]cccc12 + [H]	113.6
trifluoromethyl	COC(=O)c1c[nH]c2cc(C(F)(F)F)ccc12	COC(=O)c1c[nH]c2[c]c(C(F)(F)F)ccc12 + [H]	115.2
fluoro	COC(=O)c1c[nH]c2cc(F)ccc12	COC(=O)c1c[nH]c2[c]c(F)ccc12 + [H]	116.4
ethyl	CCc1ccc2c(C(=O)OC)c[nH]c2c1	CCc1[c]c2[nH]cc(C(=O)OC)c2cc1 + [H]	113.6
mercapto	COC(=O)c1c[nH]c2cc(S)ccc12	COC(=O)c1c[nH]c2[c]c(S)ccc12 + [H]	114.3
amino	COC(=O)c1c[nH]c2cc(N)ccc12	COC(=O)c1c[nH]c2[c]c(N)ccc12 + [H]	114.5
methylthio	COC(=O)c1c[nH]c2cc(SC)ccc12	COC(=O)c1c[nH]c2[c]c(SC)ccc12 + [H]	113.3
isopropyl	COC(=O)c1c[nH]c2cc(C(C)C)ccc12	COC(=O)c1c[nH]c2[c]c(C(C)C)ccc12 + [H]	113.3
hydroxy	COC(=O)c1c[nH]c2cc(O)ccc12	COC(=O)c1c[nH]c2[c]c(O)ccc12 + [H]	115.1
cyano	COC(=O)c1c[nH]c2cc(C#N)ccc12	COC(=O)c1c[nH]c2[c]c(C#N)ccc12 + [H]	115.4
chloro	COC(=O)c1c[nH]c2cc(Cl)ccc12	COC(=O)c1c[nH]c2[c]c(Cl)ccc12 + [H]	115.5
methoxycarbonyl	COC(=O)c1ccc2c(C(=O)OC)c[nH]c2c1	COC(=O)c1[c]c2[nH]cc(C(=O)OC)c2cc1 + [H]	114.9
cyclopropyl	COC(=O)c1c[nH]c2cc(C3CC3)ccc12	COC(=O)c1c[nH]c2[c]c(C3CC3)ccc12 + [H]	113.3
carbamoyl	COC(=O)c1c[nH]c2cc(C(N)=O)ccc12	COC(=O)c1c[nH]c2[c]c(C(N)=O)ccc12 + [H]	113.2
dimethylamino	COC(=O)c1c[nH]c2cc(N(C)C)ccc12	COC(=O)c1c[nH]c2[c]c(N(C)C)ccc12 + [H]	112.8
tert-butyl	COC(=O)c1c[nH]c2cc(C(C)(C)C)ccc12	COC(=O)c1c[nH]c2[c]c(C(C)(C)C)ccc12 + [H]	112.4
acetyl	COC(=O)c1c[nH]c2cc(C(C)=O)ccc12	COC(=O)c1c[nH]c2[c]c(C(C)=O)ccc12 + [H]	113.6
carboxy	COC(=O)c1c[nH]c2cc(C(=O)O)ccc12	COC(=O)c1c[nH]c2[c]c(C(=O)O)ccc12 + [H]	115.0

**Deprotonation enthalpy**

substituent	molecule	product	deprotonation enthalpy (kcal/mol)
dihydroxyboryl	CSCC(=O)NCB(O)O	CSCC(=O)[N-]CB(O)O	347.2
benzyl	CSCC(=O)NCCc1ccccc1	CSCC(=O)[N-]CCc1ccccc1	354.1
methoxy	COCNC(=O)CSC	COC[N-]C(=O)CSC	353.5
acetyl	CSCC(=O)NCC(C)=O	CSCC(=O)[N-]CC(C)=O	348.3
amino	CSCC(=O)NCN	CSCC(=O)[N-]CN	354.3
oxiranyl	CSCC(=O)NCC1CO1	CSCC(=O)[N-]CC1CO1	354.0
acetamido	CSCC(=O)NCNC(C)=O	CSCC(=O)[N-]CNC(C)=O	347.9
methoxycarbonyl	COC(=O)CNC(=O)CSC	COC(=O)C[N-]C(=O)CSC	352.7
methylthio	CSCNC(=O)CSC	CSC[N-]C(=O)CSC	351.2
hydroxy	CSCC(=O)NCO	CSCC(=O)[N-]CO	351.0
isopropyl	CSCC(=O)NCC(C)C	CSCC(=O)[N-]CC(C)C	356.3
tert-butyl	CSCC(=O)NCC(C)(C)C	CSCC(=O)[N-]CC(C)(C)C	355.2
cyano	CSCC(=O)NCC#N	CSCC(=O)[N-]CC#N	341.7
carboxy	CSCC(=O)NCC(=O)O	CSCC(=O)[N-]CC(=O)O	337.3
phenyl	CSCC(=O)NCc1ccccc1	CSCC(=O)[N-]Cc1ccccc1	352.9
aminomethyl	CSCC(=O)NCCN	CSCC(=O)[N-]CCN	354.0
fluoro	CSCC(=O)NCF	CSCC(=O)[N-]CF	350.0
carbamoyl	CSCC(=O)NCC(N)=O	CSCC(=O)[N-]CC(N)=O	344.6
formyl	CSCC(=O)NCC=O	CSCC(=O)[N-]CC=O	348.1
cyclopropyl	CSCC(=O)NCC1CC1	CSCC(=O)[N-]CC1CC1	355.3